Proton affinities (computed, isolated molecules, 298.15 K, ±1.9 kJ/mol)

**C#CCC(=O)C=CCO**

| ion formed | atom | proton affinity (kJ/mol) |
| --- | --- | --- |
| C#CCC(=[OH+])C=CCO | O | 876.6 |

**O=Cc1cc(F)cs1**

| ion formed | atom | proton affinity (kJ/mol) |
| --- | --- | --- |
| [OH+]=Cc1cc(F)cs1 | O | 828.5 |

**O=C1CCC(S)CC1O**

| ion formed | atom | proton affinity (kJ/mol) |
| --- | --- | --- |
| OC1CC(S)CCC1=[OH+] | O | 843.7 |
| O=C1CCC([SH2+])CC1O | S | 777.5 |

**CCN1CNCC(N)C1**

| ion formed | atom | proton affinity (kJ/mol) |
| --- | --- | --- |
| CC[NH+]1CNCC(N)C1 | N | 994.2 |
| CCN1C[NH2+]CC(N)C1 | N | 970.4 |
| CCN1CNCC([NH3+])C1 | N | 948.7 |

**CCC1(C)CCN1**

| ion formed | atom | proton affinity (kJ/mol) |
| --- | --- | --- |
| CCC1(C)CC[NH2+]1 | N | 967.6 |

**COCCNC(C)=O**

| ion formed | atom | proton affinity (kJ/mol) |
| --- | --- | --- |
| COCCNC(C)=[OH+] | O | 913.0 |

**Fc1cc(Br)ccn1**

| ion formed | atom | proton affinity (kJ/mol) |
| --- | --- | --- |
| Fc1cc(Br)cc[nH+]1 | N | 874.2 |